**Calculated electron affinities of radicals (gas phase, 298.15 K, machine-learned potential, ±2 kJ/mol)**

| radical | anion | electron affinity (kJ/mol) |
| --- | --- | --- |
| C#CCC(=S)C([CH2])=O | C#CCC(=S)C([CH2-])=O | 239.9 |
| C#CCC(=S)C[S] | C#CCC(=S)C[S-] | 262.4 |
| C#CCC(=S)[CH]S(C)=O | C#CCC(=S)[CH-]S(C)=O | 291.0 |
| [C]#CCC(=S)CCOC | [C-]#CCC(=S)CCOC | 331.2 |
| [C]#CCC(=S)C(C)=O | [C-]#CCC(=S)C(C)=O | 343.7 |
| [C]#CCC(=S)CS(C)=O | [C-]#CCC(=S)CS(C)=O | 347.8 |
| [C]#CCC(=S)CS | [C-]#CCC(=S)CS | 348.2 |
| [C]#CCC(=S)CC(F)F | [C-]#CCC(=S)CC(F)F | 348.6 |
| [C]#CC(=S)Cc1ccc(Cl)cc1 | [C-]#CC(=S)Cc1ccc(Cl)cc1 | 372.8 |
| [C]#CC(=S)CCCl | [C-]#CC(=S)CCCl | 375.5 |
| [C]#CC(=S)COC(F)(F)F | [C-]#CC(=S)COC(F)(F)F | 386.0 |